Bond dissociation enthalpies, calculated (isolated molecules, 298.15 K, some bonds left out, ±0.5 kcal/mol)

N#CCNCC(=O)O

bond: radicals formed | bond dissociation enthalpy (kcal/mol)
- C-C: [C]#N + [CH2]NCC(=O)O | 111.4
- C-N: [CH2]C#N + [NH]CC(=O)O | 74.4
- C-N: N#CC[NH] + [CH2]C(=O)O | 80.8
- C-C: [CH2]NCC#N + O=[C]O | 86.0
- C-O: N#CCNC[C]=O + [OH] | 109.5
- C-H: N#C[CH]NCC(=O)O + [H] | 83.6
- N-H: N#CC[N]CC(=O)O + [H] | 98.4
- C-H: N#CCN[CH]C(=O)O + [H] | 82.3

CS(=O)(=O)Oc1ccc(O)cc1

- C-S: [CH3] + O=[S](=O)Oc1ccc(O)cc1 | 78.5
- O-S: C[S](=O)=O + [O]c1ccc(O)cc1 | 55.7
- C-O: CS([O])(=O)=O + Oc1cc[c]cc1 | 100.9
- C-O: CS(=O)(=O)Oc1cc[c]cc1 + [OH] | 111.8
- C-H: [CH2]S(=O)(=O)Oc1ccc(O)cc1 + [H] | 104.7
- C-H: CS(=O)(=O)Oc1[c]cc(O)cc1 + [H] | 115.6
- C-H: CS(=O)(=O)Oc1c[c]c(O)cc1 + [H] | 113.7
- O-H: CS(=O)(=O)Oc1ccc([O])cc1 + [H] | 88.0

ON=Cc1csnn1

- N-O: [OH] + [N]=Cc1csnn1 | 64.0
- C-C: [CH]=NO + [c]1csnn1 | 116.3
- O-H: [O]N=Cc1csnn1 + [H] | 83.4
- C-H: ON=Cc1[c]snn1 + [H] | 118.9

CC(=O)OCOc1cccc(C(C)C)c1

- C-C: [CH3] + CC(C)c1cccc(OCO[C]=O)c1 | 94.9
- C-O: C[C]=O + CC(C)c1cccc(OC[O])c1 | 97.3
- C-O: CC([O])=O + [CH2]Oc1cccc(C(C)C)c1 | 89.7
- C-O: [CH2]OC(C)=O + CC(C)c1cccc([O])c1 | 69.0
- C-O: CC(=O)OC[O] + CC(C)c1c[c]ccc1 | 99.9
- C-C: CC(=O)OCOc1c[c]ccc1 + C[CH]C | 101.0
- C-C: C[CH]c1cccc(OCOC(C)=O)c1 + [CH3] | 76.7
- C-H: [CH2]C(=O)OCOc1cccc(C(C)C)c1 + [H] | 98.9
- C-H: CC(=O)O[CH]Oc1cccc(C(C)C)c1 + [H] | 99.3
- C-H: CC(=O)OCOc1[c]ccc(C(C)C)c1 + [H] | 113.5
- C-H: CC(=O)OCOc1c[c]cc(C(C)C)c1 + [H] | 112.5
- C-H: CC(=O)OCOc1cc[c]c(C(C)C)c1 + [H] | 113.5
- C-H: C[C](C)c1cccc(OCOC(C)=O)c1 + [H] | 87.0
- C-H: [CH2]C(C)c1cccc(OCOC(C)=O)c1 + [H] | 101.7
- C-H: CC(=O)OCOc1[c]c(C(C)C)ccc1 + [H] | 112.0